Geometry of O=C(NC1CCSCC1)[C@H]1CC[C@H]2CCC[C@@H]2C1, C15H25NOS, computed (gas phase, Å, at the energy minimum)

43
C15H25NOS
H 2.8079 -0.0735 0.5114
H 2.7270 0.5095 -2.4789
C 2.6191 -1.7312 -0.8343
H 0.7941 -1.5745 0.2475
C 0.4276 -0.9417 -1.7622
C 3.0844 -2.8547 0.0848
H -2.4051 3.4341 -0.1200
H 2.6150 1.6937 -1.1819
C -1.9068 1.6165 0.9138
C 0.2080 1.0519 -0.2036
H 2.5480 -4.7849 -0.7981
H 4.1442 -0.2118 -0.6269
H 2.9165 -1.9771 -1.8643
C -2.6406 3.7844 1.9876
C 0.8384 0.5178 -1.4874
H 0.4449 1.1432 -2.2958
C 1.1011 -1.8651 -0.7666
S -4.3816 3.3086 2.0697
H 4.1206 -3.1446 -0.0841
H -0.0732 -3.7049 -0.5459
H -3.6555 1.2468 3.0494
H 0.9211 -3.6190 -1.9931
C 2.3625 0.6714 -1.4604
H -0.8846 3.4857 0.7866
C 2.0889 -4.0083 -0.1884
H 0.7519 -1.2099 -2.7724
C -4.1320 1.5207 2.1061
H -3.8216 1.2663 -0.0015
C 3.0623 -0.3157 -0.5216
O 0.8559 1.4790 0.7390
N -1.1523 1.0279 -0.1782
C -1.9196 3.1407 0.8137
H -5.1276 1.0801 2.0966
H -2.1539 3.5192 2.9284
H 1.7732 -4.4812 0.7402
H -1.3869 1.3407 1.8345
H -0.6584 -1.0560 -1.7366
H -1.6446 0.7854 -1.0203
H -3.2221 -0.0708 0.9876
H 3.0033 -2.5189 1.1211
C -3.3064 1.0172 0.9308
C 0.8884 -3.3668 -0.9305
H -2.6316 4.8697 1.9042

Rotational constants (GHz): 0.884, 0.158, 0.146